# Conformers (calculated, gas phase, atoms numbered as in the SMILES, hydrogens last, ±0.4 kJ/mol)

## C#C[C@H](OC)[C@@H](C)c1cc([C@@H](C)CS(C)(=O)=O)c(CCO)nn1

conformer: shape | relative energy (kJ/mol)
- 1: C2-C3-O4-C5 67°; C2-C3-C6-C7 -179°; C3-C6-C8-C9 130°; C9-C10-C11-C12 -26°; C10-C11-C13-S14 -52°; hydrogen bond O21-H···N22 2.09 Å | 0.0
- 2: C2-C3-O4-C5 68°; C2-C3-C6-C7 63°; C3-C6-C8-C9 -77°; C9-C10-C11-C12 -55°; C10-C11-C13-S14 146°; hydrogen bond O21-H···O17 1.99 Å | 0.7
- 3: C2-C3-O4-C5 68°; C2-C3-C6-C7 -51°; C3-C6-C8-C9 -29°; C9-C10-C11-C12 -64°; C10-C11-C13-S14 67°; hydrogen bond O21-H···N22 2.04 Å | 1.8
- 4: C2-C3-O4-C5 70°; C2-C3-C6-C7 72°; C3-C6-C8-C9 -53°; C9-C10-C11-C12 -24°; C10-C11-C13-S14 -52° | 6.7
- 5: C2-C3-O4-C5 169°; C2-C3-C6-C7 -52°; C3-C6-C8-C9 -70°; C9-C10-C11-C12 -51°; C10-C11-C13-S14 156° | 14.1

## O=C(Oc1cccc(O[C@H](O)C(F)(F)F)c1S)c1conn1

- 1: O1-C2-O3-C4 4°; C2-O3-C4-C5 -90°; C7-C8-O9-C10 21°; C8-O9-C10-O11 -81°; O9-C10-O11-H27 -58° | 0.0
- 2: O1-C2-O3-C4 3°; C2-O3-C4-C5 -63°; C7-C8-O9-C10 19°; C8-O9-C10-O11 -80°; O9-C10-O11-H27 -59° | 0.7
- 3: O1-C2-O3-C4 6°; C2-O3-C4-C5 -82°; C7-C8-O9-C10 22°; C8-O9-C10-O11 -81°; O9-C10-O11-H27 -58° | 0.8
- 4: O1-C2-O3-C4 6°; C2-O3-C4-C5 -60°; C7-C8-O9-C10 16°; C8-O9-C10-O11 -79°; O9-C10-O11-H27 -57° | 1.8
- 5: O1-C2-O3-C4 -3°; C2-O3-C4-C5 96°; C7-C8-O9-C10 -110°; C8-O9-C10-O11 -134°; O9-C10-O11-H27 -62° | 9.1

## CC(=O)O[C@H]1CCC[C@@H](C(N)=O)N1

- 1: C1-C2-O4-C5 -178°; C2-O4-C5-C6 169°; C8-C9-C10-N11 102°; C9-C10-N11-H25 -174°; O4 on C5 equatorial; C10 on C9 equatorial; hydrogen bond N13-H···O3 2.25 Å | 0.0
- 2: C1-C2-O4-C5 -180°; C2-O4-C5-C6 84°; C8-C9-C10-N11 148°; C9-C10-N11-H25 173°; O4 on C5 equatorial; C10 on C9 equatorial | 9.0
- 3: C1-C2-O4-C5 180°; C2-O4-C5-C6 -70°; C8-C9-C10-N11 146°; C9-C10-N11-H25 2°; O4 on C5 equatorial; C10 on C9 equatorial; hydrogen bond N13-H···O3 2.17 Å | 10.7
- 4: C1-C2-O4-C5 180°; C2-O4-C5-C6 81°; C8-C9-C10-N11 -19°; C9-C10-N11-H25 15°; O4 on C5 equatorial; C10 on C9 equatorial | 18.0

## CN(CC(=O)O)[C@H]1C[C@H]2CCC[C@H]2CS1

- 1: C1-N2-C3-C4 160°; N2-C3-C4-O5 5°; C3-C4-O6-H21 -179°; C1-N2-C7-C8 -64°; N2 on C7 equatorial; C10 on C9 equatorial; C12 on C13 axial | 0.0
- 2: C1-N2-C3-C4 152°; N2-C3-C4-O5 160°; C3-C4-O6-H21 4°; C1-N2-C7-C8 -71°; hydrogen bond O6-H···N2 1.97 Å | 0.2
- 3: C1-N2-C3-C4 80°; N2-C3-C4-O5 -158°; C3-C4-O6-H21 -4°; C1-N2-C7-C8 74°; hydrogen bond O6-H···N2 1.98 Å | 0.5
- 4: C1-N2-C3-C4 -73°; N2-C3-C4-O5 -1°; C3-C4-O6-H21 -180°; C1-N2-C7-C8 165°; N2 on C7 equatorial; C10 on C9 equatorial; C12 on C13 axial | 1.3
- 5: C1-N2-C3-C4 -81°; N2-C3-C4-O5 161°; C3-C4-O6-H21 4°; C1-N2-C7-C8 -53°; hydrogen bond O6-H···N2 1.96 Å | 3.1

## CN(CC(=O)O)[C@H]1C[C@H]2CCC[C@@H]2CS1

- 1: C1-N2-C3-C4 83°; N2-C3-C4-O5 -162°; C3-C4-O6-H21 -4°; C1-N2-C7-C8 -62°; N2 on C7 equatorial; C10 on C9 equatorial; C12 on C13 equatorial; hydrogen bond O6-H···N2 1.95 Å | 0.0
- 2: C1-N2-C3-C4 -113°; N2-C3-C4-O5 -179°; C3-C4-O6-H21 -1°; C1-N2-C7-C8 166°; N2 on C7 equatorial; C10 on C9 equatorial; C12 on C13 equatorial; hydrogen bond O6-H···N2 1.91 Å | 0.1
- 3: C1-N2-C3-C4 146°; N2-C3-C4-O5 163°; C3-C4-O6-H21 3°; C1-N2-C7-C8 -70°; N2 on C7 equatorial; C10 on C9 equatorial; C12 on C13 equatorial; hydrogen bond O6-H···N2 1.95 Å | 0.9
- 4: C1-N2-C3-C4 82°; N2-C3-C4-O5 -159°; C3-C4-O6-H21 -4°; C1-N2-C7-C8 77°; N2 on C7 equatorial; C10 on C9 equatorial; C12 on C13 equatorial; hydrogen bond O6-H···N2 1.97 Å | 4.8
- 5: C1-N2-C3-C4 73°; N2-C3-C4-O5 0°; C3-C4-O6-H21 -180°; C1-N2-C7-C8 -62°; N2 on C7 equatorial; C10 on C9 equatorial; C12 on C13 equatorial | 6.0

## CC(=O)CC(=O)/N=C/C(C)C

- 1: C1-C2-C4-C5 -172°; C2-C4-C5-O6 -111°; C4-C5-N7-C8 -120°; N7-C8-C9-C10 3° | 0.0
- 2: C1-C2-C4-C5 -172°; C2-C4-C5-O6 -109°; C4-C5-N7-C8 -118°; N7-C8-C9-C10 -1° | 0.3
- 3: C1-C2-C4-C5 -170°; C2-C4-C5-O6 -113°; C4-C5-N7-C8 -122°; N7-C8-C9-C10 -118° | 0.9
- 4: C1-C2-C4-C5 -75°; C2-C4-C5-O6 12°; C4-C5-N7-C8 131°; N7-C8-C9-C10 -121° | 3.9
- 5: C1-C2-C4-C5 -111°; C2-C4-C5-O6 -147°; C4-C5-N7-C8 -129°; N7-C8-C9-C10 -116° | 4.8